Calculated enthalpies of homolysis (isolated molecules, 298.15 K, from a machine-learned potential, ±2 kJ/mol)

O=[N+]([O-])c1ccc(C2=CCCS2(=O)=O)cc1:

bond: radicals formed | enthalpy of homolysis (kJ/mol)
- C-N: O=[N+][O-] + O=S1(=O)CCC=C1c1cc[c]cc1 | 306.5
- C-H: O=[N+]([O-])c1ccc(C2=C[CH]CS2(=O)=O)cc1 + [H] | 340.8
- C-H: O=[N+]([O-])c1ccc(C2=CC[CH]S2(=O)=O)cc1 + [H] | 416.0
- C-H: O=[N+]([O-])c1ccc(C2=[C]CCS2(=O)=O)cc1 + [H] | 466.9
- C-H: O=[N+]([O-])c1c[c]c(C2=CCCS2(=O)=O)cc1 + [H] | 473.7
- C-H: O=[N+]([O-])c1[c]cc(C2=CCCS2(=O)=O)cc1 + [H] | 484.1
- C-C: O=[N+]([O-])c1cc[c]cc1 + O=S1(=O)[C]=CCC1 | 516.0

C#CCNC(=O)NCC#C:

- C-N: C#C[CH2] + C#CCNC([NH])=O | 323.5
- C-H: C#C[CH]NC(=O)NCC#C + [H] | 343.9
- C-N: C#CC[NH] + C#CCN[C]=O | 393.1
- N-H: C#CC[N]C(=O)NCC#C + [H] | 427.8
- C-C: [C]#C + C#CCNC(=O)N[CH2] | 486.0
- C-H: [C]#CCNC(=O)NCC#C + [H] | 556.9

CC(=O)NC1CO1:

- C-C: [CH3] + O=[C]NC1CO1 | 371.8
- C-N: C[C]=O + [NH]C1CO1 | 385.9
- C-H: [CH2]C(=O)NC1CO1 + [H] | 411.8
- C-H: CC(=O)N[C]1CO1 + [H] | 428.4
- C-H: CC(=O)NC1[CH]O1 + [H] | 429.6
- C-N: CC([NH])=O + [CH]1CO1 | 430.4
- N-H: CC(=O)[N]C1CO1 + [H] | 441.0

CC(=O)Oc1ccc(F)cc1:

- C-O: C[C]=O + [O]c1ccc(F)cc1 | 314.0
- C-C: [CH3] + O=[C]Oc1ccc(F)cc1 | 393.5
- C-H: [CH2]C(=O)Oc1ccc(F)cc1 + [H] | 412.0
- C-O: CC([O])=O + Fc1cc[c]cc1 | 418.2
- C-H: CC(=O)Oc1[c]cc(F)cc1 + [H] | 476.5
- C-H: CC(=O)Oc1c[c]c(F)cc1 + [H] | 482.5
- C-F: CC(=O)Oc1cc[c]cc1 + [F] | 528.9

CC(=O)Oc1cccc2ccc(C(C)=O)cc12:

- C-O: C[C]=O + CC(=O)c1ccc2cccc([O])c2c1 | 292.5
- C-C: CC(=O)Oc1cccc2ccc([C]=O)cc12 + [CH3] | 356.2
- C-C: [CH3] + CC(=O)c1ccc2cccc(O[C]=O)c2c1 | 393.2
- C-H: [CH2]C(=O)c1ccc2cccc(OC(C)=O)c2c1 + [H] | 405.0
- C-H: [CH2]C(=O)Oc1cccc2ccc(C(C)=O)cc12 + [H] | 412.2
- C-C: CC(=O)Oc1cccc2cc[c]cc12 + C[C]=O | 412.9
- C-O: CC([O])=O + CC(=O)c1ccc2ccc[c]c2c1 | 419.4
- C-H: CC(=O)Oc1cccc2ccc(C(C)=O)[c]c12 + [H] | 469.3
- C-H: CC(=O)Oc1cccc2c[c]c(C(C)=O)cc12 + [H] | 470.9
- C-H: CC(=O)Oc1c[c]cc2ccc(C(C)=O)cc12 + [H] | 473.4
- C-H: CC(=O)Oc1cccc2[c]cc(C(C)=O)cc12 + [H] | 473.6
- C-H: CC(=O)Oc1[c]ccc2ccc(C(C)=O)cc12 + [H] | 476.1
- C-H: CC(=O)Oc1cc[c]c2ccc(C(C)=O)cc12 + [H] | 476.5